Proton affinities (calculated, isolated molecules, 298.15 K, ±0.4 kcal/mol):

**CC(=S)OC(F)(F)F**

ion formed	atom	proton affinity (kcal/mol)
CC(=[SH+])OC(F)(F)F	S	189.4

**CC(=S)S**

ion formed	atom	proton affinity (kcal/mol)
CC(S)=[SH+]	S	199.6
CC(=S)[SH2+]	S	175.1

**CC(=S)[Si](C)(C)C**

ion formed	atom	proton affinity (kcal/mol)
CC(=[SH+])[Si](C)(C)C	S	208.4

**CC(=S)c1ccco1**

ion formed	atom	proton affinity (kcal/mol)
CC(=[SH+])c1ccco1	S	212.6